Length of the N=O bond by substituent, calculated (gas phase):

substituent: molecule, length of the N=O bond (Å)
cyano: CN(CC#N)[N+](=O)[O-], 1.215
nitro: CN(C[N+](=O)[O-])[N+](=O)[O-], 1.218
acetoxy: CC(=O)OCN(C)[N+](=O)[O-], 1.218
cyclopropyl: CN(CC1CC1)[N+](=O)[O-], 1.222
phenoxy: CN(COc1ccccc1)[N+](=O)[O-], 1.225